Computed reaction enthalpies from bond strengths (gas phase, 298.15 K, bond dissociation enthalpies in kJ/mol, machine-learned potential, ±2 kJ/mol)

O=C(O)C1CCCC1=O + ammonia (N) -> NC(=O)C1CCCC1=O + water (O); broken C-O in O=C(O)C1CCCC1=O 463, N-H in ammonia (N) 449; formed C-N in NC(=O)C1CCCC1=O 431, O-H in water (O) 496; ΔH 912 - 927 = -15 kJ/mol

O=C1C(CF)CCC1CF + hydrogen fluoride (F) -> fluorine (FF) + CC1CCC(CF)C1=O; broken F-C in O=C1C(CF)CCC1CF 473, F-H in hydrogen fluoride (F) 570; formed F-F in fluorine (FF) 160, C-H in CC1CCC(CF)C1=O 428; ΔH 1043 - 588 = 455 kJ/mol